**Conformers (computed, gas phase, atoms numbered as in the SMILES, hydrogens last, ±0.4 kJ/mol)**

CC(=O)C[C@H]1CC[C@H]2SS[C@H](N(C)C)[C@@]2(S(N)(=O)=O)C1:

{"conformer": "1", "shape": "C1-C2-C4-C5 -56°; C2-C4-C5-C6 179°; S10-C11-N12-C13 82°; C11-C15-S16-N17 -71°; C15-S16-N17-H39 84°; C4 on C5 equatorial; S9 on C8 axial; C11 on C15 equatorial; S16 on C15 axial; hydrogen bond N17-H···N12 2.28 Å", "delta_e_kj_per_mol": 0.0}
{"conformer": "2", "shape": "C1-C2-C4-C5 -170°; C2-C4-C5-C6 68°; S10-C11-N12-C13 -45°; C11-C15-S16-N17 -71°; C15-S16-N17-H39 -146°; C4 on C5 equatorial; S9 on C8 axial; C11 on C15 equatorial; S16 on C15 axial", "delta_e_kj_per_mol": 1.8}
{"conformer": "3", "shape": "C1-C2-C4-C5 59°; C2-C4-C5-C6 61°; S10-C11-N12-C13 -54°; C11-C15-S16-N17 41°; C15-S16-N17-H39 -89°; C4 on C5 equatorial; S9 on C8 axial; C11 on C15 equatorial; S16 on C15 axial", "delta_e_kj_per_mol": 3.3}
{"conformer": "4", "shape": "C1-C2-C4-C5 -72°; C2-C4-C5-C6 -44°; S10-C11-N12-C13 71°; C11-C15-S16-N17 40°; C15-S16-N17-H39 -89°; C4 on C5 equatorial; S9 on C8 axial; C11 on C15 equatorial; S16 on C15 axial", "delta_e_kj_per_mol": 11.1}
{"conformer": "5", "shape": "C1-C2-C4-C5 -51°; C2-C4-C5-C6 92°; S10-C11-N12-C13 71°; C11-C15-S16-N17 41°; C15-S16-N17-H39 143°; C4 on C5 equatorial; S9 on C8 axial; C11 on C15 equatorial; S16 on C15 axial", "delta_e_kj_per_mol": 13.2}

CC(=O)C[C@H]1CC[C@H]2SS[C@@H](N(C)C)[C@@]2(S(N)(=O)=O)C1:

{"conformer": "1", "shape": "C1-C2-C4-C5 -178°; C2-C4-C5-C6 168°; S10-C11-N12-C13 32°; C11-C15-S16-N17 81°; C15-S16-N17-H39 71°; C4 on C5 equatorial; S9 on C8 axial; C11 on C15 equatorial; S16 on C15 axial; hydrogen bond N17-H···O3 2.23 Å", "delta_e_kj_per_mol": 0.0}
{"conformer": "2", "shape": "C1-C2-C4-C5 -168°; C2-C4-C5-C6 70°; S10-C11-N12-C13 -90°; C11-C15-S16-N17 72°; C15-S16-N17-H39 -47°; C4 on C5 equatorial; S9 on C8 axial; C11 on C15 equatorial; S16 on C15 axial; hydrogen bond N17-H···N12 2.13 Å", "delta_e_kj_per_mol": 17.4}
{"conformer": "3", "shape": "C1-C2-C4-C5 58°; C2-C4-C5-C6 60°; S10-C11-N12-C13 41°; C11-C15-S16-N17 76°; C15-S16-N17-H39 155°; C4 on C5 equatorial; S9 on C8 axial; C11 on C15 equatorial; S16 on C15 axial; hydrogen bond N17-H···N12 2.30 Å", "delta_e_kj_per_mol": 21.1}
{"conformer": "4", "shape": "C1-C2-C4-C5 59°; C2-C4-C5-C6 59°; S10-C11-N12-C13 60°; C11-C15-S16-N17 -35°; C15-S16-N17-H39 90°; C4 on C5 equatorial; S9 on C8 axial; C11 on C15 equatorial; S16 on C15 axial", "delta_e_kj_per_mol": 27.9}

CC(=O)C[C@H]1CCSCN[C@H]2[C@H](Cl)CO[C@H](N)[C@@]12P(C)C:

{"conformer": "1", "shape": "C1-C2-C4-C5 -165°; C2-C4-C5-C6 68°; O15-C16-N17-H40 -149°; C16-C18-P19-C20 52°; N10 on C11 equatorial; Cl13 on C12 equatorial; N17 on C16 axial; P19 on C18 equatorial; C5 on C18 axial", "delta_e_kj_per_mol": 0.0}
{"conformer": "2", "shape": "C1-C2-C4-C5 178°; C2-C4-C5-C6 79°; O15-C16-N17-H40 53°; C16-C18-P19-C20 89°", "delta_e_kj_per_mol": 4.2}
{"conformer": "3", "shape": "C1-C2-C4-C5 -162°; C2-C4-C5-C6 73°; O15-C16-N17-H40 51°; C16-C18-P19-C20 -67°; N10 on C11 equatorial; Cl13 on C12 equatorial; N17 on C16 axial; P19 on C18 equatorial; C5 on C18 axial", "delta_e_kj_per_mol": 12.2}
{"conformer": "4", "shape": "C1-C2-C4-C5 -159°; C2-C4-C5-C6 -58°; O15-C16-N17-H40 -159°; C16-C18-P19-C20 58°; N10 on C11 equatorial; Cl13 on C12 equatorial; N17 on C16 axial; P19 on C18 equatorial; C5 on C18 axial", "delta_e_kj_per_mol": 18.3}
{"conformer": "5", "shape": "C1-C2-C4-C5 54°; C2-C4-C5-C6 63°; O15-C16-N17-H40 52°; C16-C18-P19-C20 -68°; N10 on C11 equatorial; Cl13 on C12 equatorial; N17 on C16 axial; P19 on C18 equatorial; C5 on C18 axial", "delta_e_kj_per_mol": 19.4}

CC(=O)C[C@H]1CCSCN[C@@H]2[C@H](Cl)CO[C@H](N)[C@]12P(C)C:

{"conformer": "1", "shape": "C1-C2-C4-C5 -155°; C2-C4-C5-C6 66°; O15-C16-N17-H40 -75°; C16-C18-P19-C20 -81°; N10 on C11 axial; Cl13 on C12 equatorial; N17 on C16 axial; P19 on C18 axial; C5 on C18 equatorial", "delta_e_kj_per_mol": 0.0}
{"conformer": "2", "shape": "C1-C2-C4-C5 -167°; C2-C4-C5-C6 77°; O15-C16-N17-H40 -74°; C16-C18-P19-C20 -144°; N10 on C11 axial; Cl13 on C12 equatorial; N17 on C16 axial; P19 on C18 axial; C5 on C18 equatorial; hydrogen bond N17-H···N10 2.22 Å", "delta_e_kj_per_mol": 7.6}
{"conformer": "3", "shape": "C1-C2-C4-C5 -170°; C2-C4-C5-C6 75°; O15-C16-N17-H40 60°; C16-C18-P19-C20 178°", "delta_e_kj_per_mol": 16.4}

CC(=O)C[C@H]1CNCS[C@H]1C(F)(F)F:

{"conformer": "1", "shape": "C1-C2-C4-C5 164°; C2-C4-C5-C6 175°; S9-C10-C11-F12 -51°; C4 on C5 equatorial; C11 on C10 axial", "delta_e_kj_per_mol": 0.0}
{"conformer": "2", "shape": "C1-C2-C4-C5 -172°; C2-C4-C5-C6 74°; S9-C10-C11-F12 66°; C4 on C5 equatorial; C11 on C10 axial", "delta_e_kj_per_mol": 3.3}
{"conformer": "3", "shape": "C1-C2-C4-C5 -173°; C2-C4-C5-C6 68°; S9-C10-C11-F12 52°; C4 on C5 axial; C11 on C10 equatorial", "delta_e_kj_per_mol": 3.9}
{"conformer": "4", "shape": "C1-C2-C4-C5 158°; C2-C4-C5-C6 142°; S9-C10-C11-F12 62°; C4 on C5 axial; C11 on C10 equatorial", "delta_e_kj_per_mol": 5.7}

CC(=O)C[C@H]1CO[C@H](NO)O[C@@]1(SCN)C(F)F:

{"conformer": "1", "shape": "C1-C2-C4-C5 -176°; C2-C4-C5-C6 72°; O7-C8-N9-O10 168°; C8-N9-O10-H29 110°; O11-C12-S13-C14 50°", "delta_e_kj_per_mol": 0.0}
{"conformer": "2", "shape": "C1-C2-C4-C5 177°; C2-C4-C5-C6 72°; O7-C8-N9-O10 -71°; C8-N9-O10-H29 104°; O11-C12-S13-C14 25°; C4 on C5 equatorial; N9 on C8 equatorial; S13 on C12 equatorial; C16 on C12 axial", "delta_e_kj_per_mol": 8.7}
{"conformer": "3", "shape": "C1-C2-C4-C5 -175°; C2-C4-C5-C6 71°; O7-C8-N9-O10 157°; C8-N9-O10-H29 113°; O11-C12-S13-C14 47°; C4 on C5 equatorial; N9 on C8 equatorial; S13 on C12 equatorial; C16 on C12 axial", "delta_e_kj_per_mol": 9.0}
{"conformer": "4", "shape": "C1-C2-C4-C5 -72°; C2-C4-C5-C6 177°; O7-C8-N9-O10 -67°; C8-N9-O10-H29 111°; O11-C12-S13-C14 -54°; C4 on C5 equatorial; N9 on C8 equatorial; S13 on C12 equatorial; C16 on C12 axial", "delta_e_kj_per_mol": 13.2}
{"conformer": "5", "shape": "C1-C2-C4-C5 91°; C2-C4-C5-C6 70°; O7-C8-N9-O10 79°; C8-N9-O10-H29 -107°; O11-C12-S13-C14 -44°; C4 on C5 equatorial; N9 on C8 equatorial; S13 on C12 equatorial; C16 on C12 axial", "delta_e_kj_per_mol": 15.0}